Bonds broken and formed, computed (isolated molecules, 298.15 K, bond dissociation enthalpies in kcal/mol, ±0.6 kcal/mol):

CS(=O)(=O)C1CC(=O)N(C(N)=O)C1 + OO → CS(=O)(=O)C1CC(=O)N(C(=O)O)C1 + NO; broken C-N in CS(=O)(=O)C1CC(=O)N(C(N)=O)C1 106.5, O-O in OO 50.1; formed C-O in CS(=O)(=O)C1CC(=O)N(C(=O)O)C1 113.9, N-O in NO 63.6; ΔH 156.6 - 177.5 = -20.9 kcal/mol